## Calculated reaction enthalpies from bond strengths (gas phase, 298.15 K, bond dissociation enthalpies in kJ/mol, ±1.9 kJ/mol)

O=C1OC(Br)CC1Cl + [H][H] (hydrogen) → O=C1OCCC1Cl + Br (hydrogen bromide)
Broken: C-Br in O=C1OC(Br)CC1Cl 286, H-H in [H][H] (hydrogen) 435
Formed: C-H in O=C1OCCC1Cl 412, Br-H in Br (hydrogen bromide) 365
ΔH = 721 - 777 = -56 kJ/mol